Calculated forces (±0.9 kJ/mol/Å), one bond to hydrogen stretched or pressed. Atoms in the order of the SMILES, hydrogens last

molecule	bond	relaxed length (Å)	length (Å)	force on H, away from its neighbour (kJ/mol/Å)	energy above the relaxed shape (kJ/mol)
CC(=O)CC(=O)P(C)C	C4–H13	1.089	1.308	-380.2	50.8
C/N=C(/CN(C)C)C1CC1	C9–H24	1.079	1.404	-453.8	99.8
O=C1CC[C@@H]1Oc1ccccc1	C5–H17	1.096	0.964	599.2	34.6
C=C/C=C/C=C/C=C/C1CC1	C10–H22	1.079	0.992	377.1	15.0